# Bond strengths of N#CCCC(=N)O, calculated (gas phase, 298.15 K, machine-learned potential, ±1.8 kJ/mol)

bond: radicals formed, bond dissociation enthalpy (kJ/mol)
- C-C: [C]#N + [CH2]CC(=N)O, 499.7
- C-C: [CH2]C#N + [CH2]C(=N)O, 315.7
- C-C: [CH2]CC#N + N=[C]O, 397.8
- C-O: N#CCC[C]=N + [OH], 445.0
- C-H: N#C[CH]CC(=N)O + [H], 390.9
- C-H: N#CC[CH]C(=N)O + [H], 399.5
- N-H: [N]=C(O)CCC#N + [H], 415.5
- O-H: N#CCCC(=N)[O] + [H], 427.0